Calculated reaction thermochemistry (gas phase, 298.15 K, machine-learned potential, ±0.04 eV):

{"reaction": "CC(CS(C)(=O)=O)OC(=O)C[Si](C)(C)C + chlorine (ClCl) ⇌ C[Si](C)(C)CC(=O)OC(CCl)CS(C)(=O)=O + hydrogen chloride (Cl)", "heat_of_reaction_ev": -1.184}
{"reaction": "CC(CS(C)(=O)=O)OC(=O)C[Si](C)(C)C + methane (C) ⇌ CC(CS(C)(=O)=O)OC=O + CC[Si](C)(C)C", "heat_of_reaction_ev": 0.650}
{"reaction": "CC(CS(C)(=O)=O)OC(=O)C[Si](C)(C)C + water (O) ⇌ CC(O)CS(C)(=O)=O + C[Si](C)(C)CC(=O)O", "heat_of_reaction_ev": 0.122}
{"reaction": "CC(CS(C)(=O)=O)OC(=O)C[Si](C)(C)C + methane (C) ⇌ ethane (CC) + C[Si](C)(C)CC(=O)OCCS(C)(=O)=O", "heat_of_reaction_ev": 0.327}
{"reaction": "CC(CS(C)(=O)=O)OC(=O)Cc1ccc(F)cc1 + chlorine (ClCl) ⇌ CC(OC(=O)Cc1ccc(F)cc1)C(Cl)S(C)(=O)=O + hydrogen chloride (Cl)", "heat_of_reaction_ev": -0.979}
{"reaction": "CC(CS(C)(=O)=O)OC(=O)Cc1ccc(F)cc1 + chlorine (ClCl) ⇌ CC(CS(C)(=O)=O)OC(=O)C(Cl)c1ccc(F)cc1 + hydrogen chloride (Cl)", "heat_of_reaction_ev": -1.063}
{"reaction": "CC(CS(C)(=O)=O)OC(=O)Cc1ccc(F)cc1 + methane (C) ⇌ CC(CS(C)(=O)=O)OC=O + CCc1ccc(F)cc1", "heat_of_reaction_ev": 0.436}
{"reaction": "CC(CS(C)(=O)=O)OC(=O)Cc1ccc(F)cc1 + chlorine (ClCl) ⇌ CC(CS(C)(=O)=O)OC(=O)Cc1ccc(F)cc1Cl + hydrogen chloride (Cl)", "heat_of_reaction_ev": -1.276}
{"reaction": "CC(CS(C)=O)OC(=O)CB(O)O + water (O) ⇌ CC(O)CS(C)=O + O=C(O)CB(O)O", "heat_of_reaction_ev": 0.125}
{"reaction": "CC(CS(C)=O)OC(=O)CB(O)O + methane (C) ⇌ CC(C)OC(=O)CB(O)O + dimethyl sulfoxide (CS(C)=O)", "heat_of_reaction_ev": 0.171}
{"reaction": "CC(CS(C)=O)OC(=O)CB(O)O + chlorine (ClCl) ⇌ CC(CS(=O)CCl)OC(=O)CB(O)O + hydrogen chloride (Cl)", "heat_of_reaction_ev": -0.976}
{"reaction": "CC(CS(C)=O)OC(=O)CB(O)O + chlorine (ClCl) ⇌ CS(=O)CC(C)(Cl)OC(=O)CB(O)O + hydrogen chloride (Cl)", "heat_of_reaction_ev": -1.059}
{"reaction": "CC(CS(C)=O)OC(=O)CCC(=O)O + chlorine (ClCl) ⇌ CS(=O)CC(CCl)OC(=O)CCC(=O)O + hydrogen chloride (Cl)", "heat_of_reaction_ev": -1.118}
{"reaction": "CC(CS(C)=O)OC(=O)CCC(=O)O + chlorine (ClCl) ⇌ CC(OC(=O)CCC(=O)O)C(Cl)S(C)=O + hydrogen chloride (Cl)", "heat_of_reaction_ev": -1.146}
{"reaction": "CC(CS(C)=O)OC(=O)CCC(=O)O + water (O) ⇌ CC(O)CS(C)=O + O=C(O)CCC(=O)O", "heat_of_reaction_ev": 0.125}
{"reaction": "CC(CS(C)=O)OC(=O)CCC(=O)O + methanol (CO) ⇌ COC(=O)CCC(=O)OC(C)CS(C)=O + water (O)", "heat_of_reaction_ev": -0.120}
{"reaction": "CC(CS(C)=O)OC(=O)Cc1ccc(F)cc1 + methane (C) ⇌ CC(=O)OC(C)CS(C)=O + Cc1ccc(F)cc1", "heat_of_reaction_ev": 0.110}
{"reaction": "CC(CS(C)=O)OC(=O)Cc1ccc(F)cc1 + chlorine (ClCl) ⇌ CC(CS(C)=O)OC(=O)Cc1ccc(F)c(Cl)c1 + hydrogen chloride (Cl)", "heat_of_reaction_ev": -1.174}
{"reaction": "CC(CS(C)=O)OC(=O)Cc1ccc(F)cc1 + chlorine (ClCl) ⇌ CC(CS(=O)CCl)OC(=O)Cc1ccc(F)cc1 + hydrogen chloride (Cl)", "heat_of_reaction_ev": -1.047}
{"reaction": "CC(CS(C)=O)OC(=O)Cc1ccc(F)cc1 + water (O) ⇌ CC(O)CS(C)=O + O=C(O)Cc1ccc(F)cc1", "heat_of_reaction_ev": 0.092}
{"reaction": "CC(CS)OC(=O)CCCO + water (O) ⇌ CC(O)CS + O=C(O)CCCO", "heat_of_reaction_ev": 0.091}
{"reaction": "CC(CS)OC(=O)CCCO + chlorine (ClCl) ⇌ CC(OC(=O)CCCO)C(S)Cl + hydrogen chloride (Cl)", "heat_of_reaction_ev": -1.116}
{"reaction": "CC(CS)OC(=O)CCCO ⇌ C=CCC(=O)OC(C)CS + water (O)", "heat_of_reaction_ev": 0.447}
{"reaction": "CC(CS)OC(=O)CCCO ⇌ CC(CS)OC(=O)CCC=O + hydrogen ([H][H])", "heat_of_reaction_ev": 0.777}
{"reaction": "CC(CS)OC(=O)COC(F)(F)F + methane (C) ⇌ CC(C)OC(=O)COC(F)(F)F + methanethiol (CS)", "heat_of_reaction_ev": 0.125}
{"reaction": "CC(CS)OC(=O)COC(F)(F)F + methane (C) ⇌ CCOC(=O)COC(F)(F)F + CCS", "heat_of_reaction_ev": 0.266}
{"reaction": "CC(CS)OC(=O)COC(F)(F)F + chlorine (ClCl) ⇌ O=C(COC(F)(F)F)OC(CS)CCl + hydrogen chloride (Cl)", "heat_of_reaction_ev": -1.155}
{"reaction": "CC(CS)OC(=O)COC(F)(F)F + chlorine (ClCl) ⇌ CC(CS)OC(=O)C(Cl)OC(F)(F)F + hydrogen chloride (Cl)", "heat_of_reaction_ev": -1.066}
{"reaction": "CC(CS)OC(=O)Cc1ccccc1 + nitric acid (O[N+](=O)[O-]) ⇌ CC(CS)OC(=O)Cc1ccccc1[N+](=O)[O-] + water (O)", "heat_of_reaction_ev": -1.247}
{"reaction": "CC(CS)OC(=O)Cc1ccccc1 + chlorine (ClCl) ⇌ CC(OC(=O)Cc1ccccc1)C(S)Cl + hydrogen chloride (Cl)", "heat_of_reaction_ev": -1.146}
{"reaction": "CC(CS)OC(=O)Cc1ccccc1 + chlorine (ClCl) ⇌ O=C(Cc1ccccc1)OC(CS)CCl + hydrogen chloride (Cl)", "heat_of_reaction_ev": -1.159}
{"reaction": "CC(CS)OC(=O)Cc1ccccc1 + chlorine (ClCl) ⇌ CC(CS)OC(=O)Cc1ccc(Cl)cc1 + hydrogen chloride (Cl)", "heat_of_reaction_ev": -1.263}
{"reaction": "CC(C[Si](C)(C)C)OC(=O)CCc1ccccc1 + nitric acid (O[N+](=O)[O-]) ⇌ CC(C[Si](C)(C)C)OC(=O)CCc1ccc([N+](=O)[O-])cc1 + water (O)", "heat_of_reaction_ev": -1.367}
{"reaction": "CC(C[Si](C)(C)C)OC(=O)CCc1ccccc1 + chlorine (ClCl) ⇌ CC(C[Si](C)(C)C)OC(=O)CCc1cccc(Cl)c1 + hydrogen chloride (Cl)", "heat_of_reaction_ev": -1.338}
{"reaction": "CC(C[Si](C)(C)C)OC(=O)CCc1ccccc1 + water (O) ⇌ CC(O)C[Si](C)(C)C + O=C(O)CCc1ccccc1", "heat_of_reaction_ev": 0.196}
{"reaction": "CC(C[Si](C)(C)C)OC(=O)CCc1ccccc1 + methane (C) ⇌ CCC(=O)OC(C)C[Si](C)(C)C + toluene (Cc1ccccc1)", "heat_of_reaction_ev": 0.148}
{"reaction": "CC(C[Si](C)(C)C)OC(=O)COC(F)(F)F + chlorine (ClCl) ⇌ CC(OC(=O)COC(F)(F)F)C(Cl)[Si](C)(C)C + hydrogen chloride (Cl)", "heat_of_reaction_ev": -1.213}
{"reaction": "CC(C[Si](C)(C)C)OC(=O)COC(F)(F)F + methane (C) ⇌ CC(C[Si](C)(C)C)OC=O + CCOC(F)(F)F", "heat_of_reaction_ev": 0.155}
{"reaction": "CC(C[Si](C)(C)C)OC(=O)COC(F)(F)F + chlorine (ClCl) ⇌ CC(Cl)(C[Si](C)(C)C)OC(=O)COC(F)(F)F + hydrogen chloride (Cl)", "heat_of_reaction_ev": -1.230}
{"reaction": "CC(C[Si](C)(C)C)OC(=O)COC(F)(F)F + water (O) ⇌ CC(O)C[Si](C)(C)C + O=C(O)COC(F)(F)F", "heat_of_reaction_ev": 0.237}
{"reaction": "CC(Cc1ccc(C#N)cc1)OC(=O)CC(N)=O + methane (C) ⇌ CC(Cc1ccc(C#N)cc1)OC=O + CCC(N)=O", "heat_of_reaction_ev": 0.421}
{"reaction": "CC(Cc1ccc(C#N)cc1)OC(=O)CC(N)=O + water (O) ⇌ CC(Cc1ccc(C(N)=O)cc1)OC(=O)CC(N)=O", "heat_of_reaction_ev": -0.880}
{"reaction": "CC(Cc1ccc(C#N)cc1)OC(=O)CC(N)=O + chlorine (ClCl) ⇌ CC(Cc1ccc(C#N)c(Cl)c1)OC(=O)CC(N)=O + hydrogen chloride (Cl)", "heat_of_reaction_ev": -1.181}
{"reaction": "CC(Cc1ccc(C#N)cc1)OC(=O)CC(N)=O + water (O) ⇌ CC(O)Cc1ccc(C#N)cc1 + NC(=O)CC(=O)O", "heat_of_reaction_ev": 0.170}
{"reaction": "CC(Cc1ccc(C#N)cc1)OC(=O)CCCO + chlorine (ClCl) ⇌ CC(Cc1ccc(C#N)cc1)OC(=O)C(Cl)CCO + hydrogen chloride (Cl)", "heat_of_reaction_ev": -1.160}
{"reaction": "CC(Cc1ccc(C#N)cc1)OC(=O)CCCO + nitric acid (O[N+](=O)[O-]) ⇌ CC(Cc1ccc(C#N)cc1[N+](=O)[O-])OC(=O)CCCO + water (O)", "heat_of_reaction_ev": -1.119}
{"reaction": "CC(Cc1ccc(C#N)cc1)OC(=O)CCCO + water (O) ⇌ CC(Cc1ccc(C(N)=O)cc1)OC(=O)CCCO", "heat_of_reaction_ev": -0.730}
{"reaction": "CC(Cc1ccc(C#N)cc1)OC(=O)CCCO + methane (C) ⇌ CCC(=O)OC(C)Cc1ccc(C#N)cc1 + ethanol (CCO)", "heat_of_reaction_ev": 0.164}